Conformers (computed, isolated molecules, atoms numbered as in the SMILES, hydrogens last, from a machine-learned potential, ±0.4 kJ/mol)

**O=C(O[C@@H]1CNC[C@@H]2CCNC[C@H]21)[C@@H]1C[C@H](F)N[C@@H](C(F)(F)F)C1**

conformer: shape, relative energy (kJ/mol)
1: O1-C2-O3-C4 1°; C2-O3-C4-C5 -130°; O1-C2-C14-C15 39°; N18-C19-C20-F21 -177°; O3 on C4 equatorial; C9 on C8 equatorial; C12 on C13 equatorial; C7 on C8 equatorial; C4 on C13 equatorial; C2 on C14 equatorial; F17 on C16 equatorial; C20 on C19 axial, 0.0
2: O1-C2-O3-C4 1°; C2-O3-C4-C5 -83°; O1-C2-C14-C15 -110°; N18-C19-C20-F21 63°; O3 on C4 equatorial; C9 on C8 equatorial; C12 on C13 equatorial; C7 on C8 equatorial; C4 on C13 equatorial; C2 on C14 equatorial; F17 on C16 equatorial; C20 on C19 axial, 1.7
3: O1-C2-O3-C4 -1°; C2-O3-C4-C5 -85°; O1-C2-C14-C15 -139°; N18-C19-C20-F21 -177°; O3 on C4 equatorial; C9 on C8 equatorial; C12 on C13 equatorial; C7 on C8 equatorial; C4 on C13 equatorial; C2 on C14 equatorial; F17 on C16 equatorial; C20 on C19 axial, 1.8
4: O1-C2-O3-C4 1°; C2-O3-C4-C5 -83°; O1-C2-C14-C15 -20°; N18-C19-C20-F21 -59°, 7.1
5: O1-C2-O3-C4 -2°; C2-O3-C4-C5 66°; O1-C2-C14-C15 78°; N18-C19-C20-F21 63°; O3 on C4 equatorial; C9 on C8 equatorial; C12 on C13 equatorial; C7 on C8 equatorial; C4 on C13 equatorial; C2 on C14 equatorial; F17 on C16 equatorial; C20 on C19 axial, 8.6

**C[Si](C)(C)c1cscc1C(F)F**

1: C1-Si2-C5-C6 100°; C8-C9-C10-F11 -10°, 0.0
2: C1-Si2-C5-C6 4°; C8-C9-C10-F11 18°, 3.1

**c1nc2c([nH]1)C[C@@H]1CCC[C@H]21**

1: differs in other angles, 0.0
2: differs in other angles, 2.0